**Electron affinities of radicals, computed (gas phase, 298.15 K, ±0.6 kcal/mol)**

radical,anion,electron affinity (kcal/mol)
CC(C)(CN)C[O],CC(C)(CN)C[O-],50.3
COP(=O)(OC)O[CH]C(=O)NCCl,COP(=O)(OC)O[CH-]C(=O)NCCl,50.6
COP(=O)(OC)OCC(=O)[N]CCl,COP(=O)(OC)OCC(=O)[N-]CCl,84.9